# Heats of reaction, calculated (gas phase, 298.15 K, from a machine-learned potential, ±0.03 eV)

reaction	type	heat of reaction (eV)
N#CCC(=O)C(=O)C1CO1 + CO (methanol) → COC(O)(CC#N)C(=O)C1CO1	addition of methanol to the carbonyl group	-0.667
N#CCC(=O)C(=O)CCl + [H][H] (hydrogen) → N#CCC(=O)C(O)CCl	hydrogenation of the C=O bond	-1.048
N#Cc1ccc(C(=O)C(=O)C(=O)O)cc1 + C#N (hydrogen cyanide) → N#Cc1ccc(C(O)(C#N)C(=O)C(=O)O)cc1	addition of hydrogen cyanide to the carbonyl group	-0.508